Tautomeric equilibria, calculated (isolated molecules, 298.15 K, ±0.6 kcal/mol)

tautomer A: tautomer B, ΔH (A to B) (kcal/mol), ΔG (A to B) (kcal/mol), B at equilibrium (%)
CC(=O)N1CCC(CN)CC1=O: C=C(O)N1CCC(CN)C=C1O, 41.7, 41.6, <1
CC(=O)N1CCC(CN)CC1=O: C=C(O)N1CCC(CN)CC1=O, 16.7, 16.9, <1
CC(=O)N1CCC(CN)CC1=O: CC(=O)N1CCC(CN)C=C1O, 14.4, 14.5, <1
CC(=O)N1CCC(Cc2ccccc2)CC1=O: C=C(O)N1CCC(Cc2ccccc2)C=C1O, 41.5, 41.9, <1
CC(=O)N1CCC(Cc2ccccc2)CC1=O: CC(=O)N1CCC(Cc2ccccc2)C=C1O, 15.0, 15.4, <1
CC(=O)N1CCC(Cc2ccccc2)CC1=O: C=C(O)N1CCC(Cc2ccccc2)CC1=O, 16.5, 17.1, <1
CC(=O)N1CCC(Cl)CC1=O: CC(=O)N1CCC(Cl)C=C1O, 12.8, 13.1, <1
CC(=O)N1CCC(Cl)CC1=O: C=C(O)N1CCC(Cl)CC1=O, 16.8, 17.4, <1
CC(=O)N1CCC(Cl)CC1=O: C=C(O)N1CCC(Cl)C=C1O, 38.7, 39.1, <1
CC(=O)N1CCC(N)CC1=O: C=C(O)N1CCC(N)CC1=O, 16.7, 17.2, <1
CC(=O)N1CCC(N)CC1=O: C=C(O)N1CCC(N)C=C1O, 41.8, 41.8, <1
CC(=O)N1CCC(N)CC1=O: CC(=O)N1CCC(N)C=C1O, 14.6, 14.8, <1
CC(=O)N1CCC(O)CC1=O: C=C(O)N1CCC(O)C=C1O, 39.6, 39.6, <1
CC(=O)N1CCC(O)CC1=O: CC(=O)N1CCC(O)C=C1O, 13.4, 13.4, <1
CC(=O)N1CCC(O)CC1=O: C=C(O)N1CCC(O)CC1=O, 16.6, 17.2, <1
CC(=O)N1CCC(S(C)(=O)=O)CC1=O: CC(=O)N1CCC(S(C)(=O)=O)C=C1O, 11.6, 12.3, <1
CC(=O)N1CCC(S(C)(=O)=O)CC1=O: C=C(O)N1CCC(S(C)(=O)=O)CC1=O, 16.9, 17.4, <1
CC(=O)N1CCC(S(C)(=O)=O)CC1=O: C=C(O)N1CCC(S(C)(=O)=O)C=C1O, 37.7, 38.3, <1
CC(=O)N1CCC([N+](=O)[O-])CC1=O: C=C(O)N1CCC(=[N+]([O-])O)CC1=O, 28.4, 28.4, <1
CC(=O)N1CCC([N+](=O)[O-])CC1=O: CC(=O)N1CCC(=[N+]([O-])O)CC1=O, 10.2, 9.7, <1
CC(=O)N1CCC([N+](=O)[O-])CC1=O: CC(=O)N1CCC([N+](=O)[O-])C=C1O, 12.7, 13.0, <1
CC(=O)N1CCC([N+](=O)[O-])CC1=O: CC(=O)N1CCC(=[N+]([O-])O)C=C1O, 18.3, 18.5, <1
CC(=O)N1CCCCC1=O: C=C(O)N1CCCC=C1O, 41.2, 41.4, <1
CC(=O)N1CCCCC1=O: CC(=O)N1CCCC=C1O, 15.0, 15.4, <1
CC(=O)N1CCCCC1=O: C=C(O)N1CCCCC1=O, 16.6, 17.3, <1
CC(=O)NC1CCN(C#N)C(=O)C1: CC(O)=NC1CCN(C#N)C(=O)C1, 12.0, 12.2, <1
CC(=O)NC1CCN(C#N)C(=O)C1: CC(O)=NC1C=C(O)N(C#N)CC1, 30.4, 30.7, <1
CC(=O)NC1CCN(C#N)C(=O)C1: C=C(O)NC1CCN(C#N)C(=O)C1, 24.9, 25.5, <1
CC(=O)NC1CCN(C#N)C(=O)C1: CC(=O)NC1C=C(O)N(C#N)CC1, 17.3, 17.0, <1
CC(=O)NC1CCN(C(C)(C)C)C(=O)C1: CC(=O)NC1C=C(O)N(C(C)(C)C)CC1, 22.5, 22.3, <1
CC(=O)NC1CCN(C(C)(C)C)C(=O)C1: CC(O)=NC1CCN(C(C)(C)C)C(=O)C1, 12.8, 12.9, <1
CC(=O)NC1CCN(C(C)(C)C)C(=O)C1: C=C(O)NC1C=C(O)N(C(C)(C)C)CC1, 49.4, 50.3, <1
CC(=O)NC1CCN(C(C)=O)C(=O)C1: CC(=O)N1CCC(N=C(C)O)C=C1O, 26.6, 27.3, <1
CC(=O)NC1CCN(C(C)=O)C(=O)C1: C=C(O)N1CCC(NC(C)=O)C=C1O, 38.9, 39.5, <1
CC(=O)NC1CCN(C(C)=O)C(=O)C1: C=C(O)NC1CCN(C(=C)O)C(=O)C1, 41.3, 42.6, <1
CC(=O)NC1CCN(C(C)=O)C(=O)C1: CC(=O)N1CCC(N=C(C)O)CC1=O, 11.8, 12.1, <1
CC(=O)NC1CCN(C(C)C)C(=O)C1: C=C(O)NC1CCN(C(C)C)C(=O)C1, 26.0, 26.7, <1
CC(=O)NC1CCN(C(C)C)C(=O)C1: C=C(O)NC1C=C(O)N(C(C)C)CC1, 46.9, 47.4, <1
CC(=O)NC1CCN(C(C)C)C(=O)C1: CC(O)=NC1C=C(O)N(C(C)C)CC1, 37.7, 38.0, <1
CC(=O)NC1CCN(C(C)C)C(=O)C1: CC(O)=NC1CCN(C(C)C)C(=O)C1, 13.7, 14.1, <1